**Proton affinities, computed (gas phase, 298.15 K, ±0.6 kcal/mol)**

C#Cc1ccc2ccc(SC)nc2c1

ion formed	atom	proton affinity (kcal/mol)
C#Cc1ccc2ccc(SC)[nH+]c2c1	N	227.2
C#Cc1ccc2ccc([SH+]C)nc2c1	S	199.4

C#Cc1ccc2ccc([N+](=O)[O-])cc2n1

ion formed	atom	proton affinity (kcal/mol)
C#Cc1ccc2ccc([N+](=O)[O-])cc2[nH+]1	N	218.5

C#Cc1ccc2ccc([N+](=O)[O-])nc2c1

ion formed	atom	proton affinity (kcal/mol)
C#Cc1ccc2ccc([N+](=O)[O-])[nH+]c2c1	N	214.6

C#Cc1ccc2ccccc2n1

ion formed	atom	proton affinity (kcal/mol)
C#Cc1ccc2ccccc2[nH+]1	N	227.9

C=Cc1ccc2ccc(-c3ccccc3)cc2n1

ion formed	atom	proton affinity (kcal/mol)
C=Cc1ccc2ccc(-c3ccccc3)cc2[nH+]1	N	233.4

C=Cc1ccc2ccc(C#N)cc2n1

ion formed	atom	proton affinity (kcal/mol)
C=Cc1ccc2ccc(C#N)cc2[nH+]1	N	221.7
C=Cc1ccc2ccc(C#[NH+])cc2n1	N	197.2

C=Cc1ccc2ccc(C#N)nc2c1

ion formed	atom	proton affinity (kcal/mol)
C=Cc1ccc2ccc(C#N)[nH+]c2c1	N	217.3
C=Cc1ccc2ccc(C#[NH+])nc2c1	N	195.6

C=Cc1ccc2ccc(C(=O)O)cc2n1

ion formed	atom	proton affinity (kcal/mol)
C=Cc1ccc2ccc(C(=O)O)cc2[nH+]1	N	227.4
C=Cc1ccc2ccc(C(O)=[OH+])cc2n1	O	200.3

C=Cc1ccc2ccc(C(=O)OC)cc2n1

ion formed	atom	proton affinity (kcal/mol)
C=Cc1ccc2ccc(C(=O)OC)cc2[nH+]1	N	228.7
C=Cc1ccc2ccc(C(=[OH+])OC)cc2n1	O	205.5

C=Cc1ccc2ccc(C(=O)OC)nc2c1

ion formed	atom	proton affinity (kcal/mol)
C=Cc1ccc2ccc(C(=O)OC)[nH+]c2c1	N	232.3
C=Cc1ccc2ccc(C(=[OH+])OC)nc2c1	O	215.7

C=Cc1ccc2ccc(C(C)(C)C)cc2n1

ion formed	atom	proton affinity (kcal/mol)
C=Cc1ccc2ccc(C(C)(C)C)cc2[nH+]1	N	234.3

C=Cc1ccc2ccc(C(C)(C)C)nc2c1

ion formed	atom	proton affinity (kcal/mol)
C=Cc1ccc2ccc(C(C)(C)C)[nH+]c2c1	N	235.9